# Effects of one substituent (calculated, gas phase, 298.15 K, ±2 kJ/mol)

## Bond dissociation enthalpy

substituent: molecule; product; bond dissociation enthalpy (kJ/mol)
- nitro: CC(=O)NC(O)C(=O)OC[N+](=O)[O-]; CC(=O)N[C](O)C(=O)OC[N+](=O)[O-] + [H]; 326.6
- mercapto: CC(=O)NC(O)C(=O)OCS; CC(=O)N[C](O)C(=O)OCS + [H]; 327.7
- cyano: CC(=O)NC(O)C(=O)OCC#N; CC(=O)N[C](O)C(=O)OCC#N + [H]; 328.3
- formyl: CC(=O)NC(O)C(=O)OCC=O; CC(=O)N[C](O)C(=O)OCC=O + [H]; 328.9
- chloro: CC(=O)NC(O)C(=O)OCCl; CC(=O)N[C](O)C(=O)OCCl + [H]; 331.0
- methoxycarbonyl: COC(=O)COC(=O)C(O)NC(C)=O; COC(=O)COC(=O)[C](O)NC(C)=O + [H]; 331.5
- ethynyl: C#CCOC(=O)C(O)NC(C)=O; C#CCOC(=O)[C](O)NC(C)=O + [H]; 331.9
- carboxy: CC(=O)NC(O)C(=O)OCC(=O)O; CC(=O)N[C](O)C(=O)OCC(=O)O + [H]; 332.0
- H: COC(=O)C(O)NC(C)=O; COC(=O)[C](O)NC(C)=O + [H]; 333.5
- ethyl: CCCOC(=O)C(O)NC(C)=O; CCCOC(=O)[C](O)NC(C)=O + [H]; 333.6
- cyclopropyl: CC(=O)NC(O)C(=O)OCC1CC1; CC(=O)N[C](O)C(=O)OCC1CC1 + [H]; 333.7
- amino: CC(=O)NC(O)C(=O)OCN; CC(=O)N[C](O)C(=O)OCN + [H]; 333.8
- methoxy: COCOC(=O)C(O)NC(C)=O; COCOC(=O)[C](O)NC(C)=O + [H]; 334.0
- phenyl: CC(=O)NC(O)C(=O)OCc1ccccc1; CC(=O)N[C](O)C(=O)OCc1ccccc1 + [H]; 334.2
- dimethylamino: CC(=O)NC(O)C(=O)OCN(C)C; CC(=O)N[C](O)C(=O)OCN(C)C + [H]; 334.5
- acetamido: CC(=O)NCOC(=O)C(O)NC(C)=O; CC(=O)NCOC(=O)[C](O)NC(C)=O + [H]; 342.1
- methylsulfonyl: CC(=O)NC(O)C(=O)OCS(C)(=O)=O; CC(=O)N[C](O)C(=O)OCS(C)(=O)=O + [H]; 342.4
- carbamoyl: CC(=O)NC(O)C(=O)OCC(N)=O; CC(=O)N[C](O)C(=O)OCC(N)=O + [H]; 353.1
- hydroxy: CC(=O)NC(O)C(=O)OCO; CC(=O)N[C](O)C(=O)OCO + [H]; 355.8
- tert-butyl: CC(=O)NC(O)C(=O)OCC(C)(C)C; CC(=O)N[C](O)C(=O)OCC(C)(C)C + [H]; 356.1

## Deprotonation enthalpy

substituent: molecule; product; deprotonation enthalpy (kJ/mol)
- nitro: NC(Br)C(=O)NC[N+](=O)[O-]; NC(Br)C(=O)N[CH-][N+](=O)[O-]; 1416.0
- formyl: NC(Br)C(=O)NCC=O; NC(Br)C(=O)N[CH-]C=O; 1438.3
- acetyl: CC(=O)CNC(=O)C(N)Br; CC(=O)[CH-]NC(=O)C(N)Br; 1450.2
- carboxy: NC(Br)C(=O)NCC(=O)O; NC(Br)C(=O)N[CH-]C(=O)O; 1463.9
- methoxycarbonyl: COC(=O)CNC(=O)C(N)Br; COC(=O)[CH-]NC(=O)C(N)Br; 1477.0
- carbamoyl: NC(=O)CNC(=O)C(N)Br; NC(=O)[CH-]NC(=O)C(N)Br; 1486.1
- methylsulfonyl: CS(=O)(=O)CNC(=O)C(N)Br; CS(=O)(=O)[CH-]NC(=O)C(N)Br; 1487.9
- cyano: N#CCNC(=O)C(N)Br; N#C[CH-]NC(=O)C(N)Br; 1494.1

## Loss of hydrogen chloride

substituent: molecule; product; reaction enthalpy (kJ/mol)
- dimethylphosphino: CP(C)CCC(F)Cl; CP(C)CC=CF + Cl; 63.3
- H: CCC(F)Cl; CC=CF + Cl; 67.3
- allyl: C=CCCCC(F)Cl; C=CCCC=CF + Cl; 68.2
- carboxymethyl: O=C(O)CCCC(F)Cl; O=C(O)CCC=CF + Cl; 68.4
- ethyl: CCCCC(F)Cl; CCCC=CF + Cl; 68.8
- formyl: O=CCCC(F)Cl; O=CCC=CF + Cl; 72.7
- carboxy: O=C(O)CCC(F)Cl; O=C(O)CC=CF + Cl; 73.6
- carbamoyl: NC(=O)CCC(F)Cl; NC(=O)CC=CF + Cl; 74.8